Electron affinities of radicals (calculated, isolated molecules, 298.15 K, machine-learned potential, ±1.7 kJ/mol):

| radical | anion | electron affinity (kJ/mol) |
| --- | --- | --- |
| NCC1=NN=C[N]1 | NCc1nnc[n-]1 | 330.5 |
| [NH]CC(N)=O | [NH-]CC(N)=O | 134.8 |
| N[CH]C(N)=O | N[CH-]C(N)=O | 81.8 |
| [NH]C(=O)CN | [NH-]C(=O)CN | 285.0 |
| [O]N=CC1(F)CCCC1 | [O-]N=CC1(F)CCCC1 | 177.7 |